## Reaction thermochemistry (calculated, gas phase, 298.15 K, machine-learned potential, ±1.8 kJ/mol)

reaction: heat of reaction (kJ/mol) | ΔG (kJ/mol) | log10 K
C=CCC=N + water, O = N=CCCCO: -45 | 5 | -0.9
C=CCC=N + hydrogen chloride, Cl = CC(Cl)CC=N: -76 | -29 | 5.1
C=CCC=N + hydrogen bromide, Br = N=CCCCBr: -77 | -31 | 5.4
C=CCC=N + bromine, BrBr = N=CCC(Br)CBr: -121 | -75 | 13.1
C=CCC=N + hydrogen, [H][H] = C=CCCN: -97 | -59 | 10.3
C=CCC=N + 1,3-butadiene, C=CC=C = N=CCC1CC=CCC1: -167 | -106 | 18.5
C=CCC=N + hydrogen, [H][H] = CCCC=N: -128 | -91 | 16.0
C=CCC=N + water, O = CC(O)CC=N: -67 | -16 | 2.8